**Computed bond lengths and angles (gas phase, atoms numbered as in the SMILES, hydrogens last)**

**CC(=O)Nc1nc(C#N)cc(C(C)(C)C)n1**

bond: length (Å)
- C1-C2: 1.498
- C2=O3: 1.212
- C2-N4: 1.396
- N4-C5: 1.376
- C5:N6: 1.331
- N6:C7: 1.335
- C7-C8: 1.445
- C8#N9: 1.157
- C7:C10: 1.384
- C10:C11: 1.398
- C11-C12: 1.517
- C12-C13: 1.525
- C12-C14: 1.532
- C12-C15: 1.532
- C11:N16: 1.331
- N16:C5: 1.340
- C1-H17: 1.084
- C1-H18: 1.087
- C1-H19: 1.087
- N4-H20: 1.009
- C10-H21: 1.077
- C13-H22: 1.089
- C13-H23: 1.090
- C13-H24: 1.090
- C14-H25: 1.091
- C14-H26: 1.088
- C14-H27: 1.090
- C15-H28: 1.088
- C15-H29: 1.091
- C15-H30: 1.090

angle: value (degrees)
- C1-C2-O3: 123.0
- C1-C2-N4: 119.8
- O3-C2-N4: 117.3
- C2-N4-C5: 133.0
- N4-C5-N6: 119.7
- N4-C5-N16: 113.6
- N6-C5-N16: 126.7
- C5-N6-C7: 114.5
- N6-C7-C8: 116.3
- N6-C7-C10: 124.1
- C8-C7-C10: 119.6
- C7-C8-N9: 178.0
- C7-C10-C11: 116.4
- C10-C11-C12: 123.4

**CO[C@@](O)(CF)C(=O)O**

bond: length (Å)
- C1-O2: 1.420
- O2-C3: 1.396
- C3-O4: 1.386
- C3-C5: 1.517
- C5-F6: 1.380
- C3-C7: 1.540
- C7=O8: 1.204
- C7-O9: 1.332
- C1-H10: 1.088
- C1-H11: 1.084
- C1-H12: 1.093
- O4-H13: 0.966
- C5-H14: 1.086
- C5-H15: 1.087
- O9-H16: 0.966

angle: value (degrees)
- C1-O2-C3: 114.4
- O2-C3-O4: 112.6
- O2-C3-C5: 104.5
- O2-C3-C7: 110.7
- O4-C3-C5: 110.3
- O4-C3-C7: 107.9
- C5-C3-C7: 110.9
- C3-C5-F6: 108.8
- C3-C7-O8: 123.0
- C3-C7-O9: 112.6
- O8-C7-O9: 124.4

**C#Cn1ncc(SC)c1S**

bond: length (Å)
- C1#C2: 1.202
- C2-N3: 1.349
- N3:N4: 1.372
- N4:C5: 1.318
- C5:C6: 1.418
- C6-S7: 1.741
- S7-C8: 1.810
- C6:C9: 1.381
- C9-S10: 1.736
- C9:N3: 1.364
- C1-H11: 1.061
- C5-H12: 1.077
- C8-H13: 1.087
- C8-H14: 1.088
- C8-H15: 1.086
- S10-H16: 1.344

angle: value (degrees)
- C1-C2-N3: 177.3
- C2-N3-N4: 121.4
- C2-N3-C9: 126.2
- N4-N3-C9: 112.4
- N3-N4-C5: 104.0
- N4-C5-C6: 112.8
- C5-C6-S7: 129.6
- C5-C6-C9: 104.3
- S7-C6-C9: 126.1
- C6-S7-C8: 100.2
- C6-C9-S10: 131.3
- C6-C9-N3: 106.5
- S10-C9-N3: 122.2

**C=C(C)C(=O)C(=O)P(C)C**

bond: length (Å)
- C1=C2: 1.340
- C2-C3: 1.498
- C2-C4: 1.480
- C4=O5: 1.217
- C4-C6: 1.536
- C6=O7: 1.213
- C6-P8: 1.854
- P8-C9: 1.832
- P8-C10: 1.840
- C1-H11: 1.081
- C1-H12: 1.078
- C3-H13: 1.089
- C3-H14: 1.087
- C3-H15: 1.089
- C9-H16: 1.088
- C9-H17: 1.089
- C9-H18: 1.089
- C10-H19: 1.087
- C10-H20: 1.089
- C10-H21: 1.090

angle: value (degrees)
- C1-C2-C3: 123.5
- C1-C2-C4: 121.1
- C3-C2-C4: 115.3
- C2-C4-O5: 121.8
- C2-C4-C6: 121.8
- O5-C4-C6: 116.4
- C4-C6-O7: 121.7
- C4-C6-P8: 115.2
- O7-C6-P8: 122.6
- C6-P8-C9: 96.6
- C6-P8-C10: 99.9
- C9-P8-C10: 101.3

**COCNc1ccccc1**

bond: length (Å)
- C1-O2: 1.410
- O2-C3: 1.413
- C3-N4: 1.426
- N4-C5: 1.394
- C5:C6: 1.397
- C6:C7: 1.391
- C7:C8: 1.389
- C8:C9: 1.392
- C9:C10: 1.386
- C10:C5: 1.399
- C1-H11: 1.095
- C1-H12: 1.092
- C1-H13: 1.086
- C3-H14: 1.088
- C3-H15: 1.094
- N4-H16: 1.004
- C6-H17: 1.079
- C7-H18: 1.081
- C8-H19: 1.080
- C9-H20: 1.081
- C10-H21: 1.083

angle: value (degrees)
- C1-O2-C3: 112.7
- O2-C3-N4: 116.0
- C3-N4-C5: 122.2
- N4-C5-C6: 122.1
- N4-C5-C10: 118.9
- C6-C5-C10: 118.9
- C5-C6-C7: 119.9
- C6-C7-C8: 121.1
- C7-C8-C9: 118.9
- C8-C9-C10: 120.5
- C9-C10-C5: 120.6

**C#CC/C=C/C=C/C(=C)C**

bond: length (Å)
- C1#C2: 1.205
- C2-C3: 1.460
- C3-C4: 1.503
- C4=C5: 1.339
- C5-C6: 1.449
- C6=C7: 1.346
- C7-C8: 1.457
- C8=C9: 1.343
- C8-C10: 1.501
- C1-H11: 1.061
- C3-H12: 1.093
- C3-H13: 1.093
- C4-H14: 1.085
- C5-H15: 1.085
- C6-H16: 1.084
- C7-H17: 1.085
- C9-H18: 1.081
- C9-H19: 1.081
- C10-H20: 1.091
- C10-H21: 1.091
- C10-H22: 1.087

angle: value (degrees)
- C1-C2-C3: 179.7
- C2-C3-C4: 114.6
- C3-C4-C5: 125.7
- C4-C5-C6: 123.1
- C5-C6-C7: 123.3
- C6-C7-C8: 125.1
- C7-C8-C9: 119.9
- C7-C8-C10: 118.7
- C9-C8-C10: 121.4